## Bond dissociation enthalpies, computed (gas phase, 298.15 K, ±0.02 eV)

### C#CCN=CCC1CC1

bond: radicals formed, bond dissociation enthalpy (eV)
C-H: [C]#CCN=CCC1CC1 + [H], 5.781
C-C: [C]#C + [CH2]N=CCC1CC1, 4.812
C-H: C#CCN=CCC1[CH]C1 + [H], 4.724
C-H: C#CCN=CC[C]1CC1 + [H], 4.635
C-H: C#CCN=[C]CC1CC1 + [H], 4.239
C-C: [CH]=NCC#C + [CH2]C1CC1, 3.815
C-C: C#CCN=C[CH2] + [CH]1CC1, 3.805
C-H: C#CCN=C[CH]C1CC1 + [H], 3.632
C-H: C#C[CH]N=CCC1CC1 + [H], 3.464
C-N: C#C[CH2] + [N]=CCC1CC1, 2.655

### C#CCN=CCC=O

C-H: [C]#CCN=CCC=O + [H], 5.786
C-C: [C]#C + [CH2]N=CCC=O, 4.810
C-H: C#CCN=[C]CC=O + [H], 4.227
C-H: C#CCN=CC[C]=O + [H], 3.881
C-H: C#CCN=C[CH]C=O + [H], 3.677
C-C: [CH]=NCC#C + [CH2]C=O, 3.602
C-H: C#C[CH]N=CCC=O + [H], 3.469
C-C: C#CCN=C[CH2] + [CH]=O, 3.119
C-N: C#C[CH2] + [N]=CCC=O, 2.696